Bonds broken and formed (calculated, isolated molecules, 298.15 K, bond dissociation enthalpies in kJ/mol, from a machine-learned potential, ±2 kJ/mol)

CCCOC(F)(F)F + C → CCOC(F)(F)F + CC; broken C-C in CCCOC(F)(F)F 381, C-H in C 438; formed C-C in CCOC(F)(F)F 385, C-H in CC 423; ΔH 819 - 808 = 11 kJ/mol

NN1CCC(Br)C1 + Cl → NCl + BrC1CCNC1; broken N-N in NN1CCC(Br)C1 250, Cl-H in Cl 431; formed N-Cl in NCl 256, N-H in BrC1CCNC1 388; ΔH 681 - 644 = 37 kJ/mol